Bond dissociation enthalpies of CC(=O)C(N)C(=O)NCC(N)=O (computed, isolated molecules, 298.15 K, some bonds left out, machine-learned potential, ±2 kJ/mol)

{"bond": "C-C", "radicals_formed": "acetyl radical (C[C]=O) + N[CH]C(=O)NCC(N)=O", "bond_dissociation_enthalpy_kj_per_mol": 302}
{"bond": "C-H", "radicals_formed": "CC(=O)[C](N)C(=O)NCC(N)=O + hydrogen atom ([H])", "bond_dissociation_enthalpy_kj_per_mol": 328}
{"bond": "C-N", "radicals_formed": "CC(=O)[CH]C(=O)NCC(N)=O + amino radical ([NH2])", "bond_dissociation_enthalpy_kj_per_mol": 334}
{"bond": "C-C", "radicals_formed": "[CH2]NC(=O)C(N)C(C)=O + N[C]=O", "bond_dissociation_enthalpy_kj_per_mol": 341}
{"bond": "C-H", "radicals_formed": "CC(=O)C(N)C(=O)N[CH]C(N)=O + hydrogen atom ([H])", "bond_dissociation_enthalpy_kj_per_mol": 360}
{"bond": "C-C", "radicals_formed": "methyl radical ([CH3]) + NC(=O)CNC(=O)C(N)[C]=O", "bond_dissociation_enthalpy_kj_per_mol": 372}
{"bond": "C-H", "radicals_formed": "[CH2]C(=O)C(N)C(=O)NCC(N)=O + hydrogen atom ([H])", "bond_dissociation_enthalpy_kj_per_mol": 401}
{"bond": "C-N", "radicals_formed": "CC(=O)C(N)C([NH])=O + [CH2]C(N)=O", "bond_dissociation_enthalpy_kj_per_mol": 407}
{"bond": "C-N", "radicals_formed": "CC(=O)C(N)C(=O)NC[C]=O + amino radical ([NH2])", "bond_dissociation_enthalpy_kj_per_mol": 423}
{"bond": "C-N", "radicals_formed": "CC(=O)C(N)[C]=O + [NH]CC(N)=O", "bond_dissociation_enthalpy_kj_per_mol": 425}
{"bond": "N-H", "radicals_formed": "CC(=O)C([NH])C(=O)NCC(N)=O + hydrogen atom ([H])", "bond_dissociation_enthalpy_kj_per_mol": 430}
{"bond": "N-H", "radicals_formed": "CC(=O)C(N)C(=O)[N]CC(N)=O + hydrogen atom ([H])", "bond_dissociation_enthalpy_kj_per_mol": 472}
{"bond": "N-H", "radicals_formed": "CC(=O)C(N)C(=O)NCC([NH])=O + hydrogen atom ([H])", "bond_dissociation_enthalpy_kj_per_mol": 479}